# Electron affinities of radicals (computed, gas phase, 298.15 K, ±3 kJ/mol)

{"radical": "O=S(=O)([N]c1ccccc1)c1ccc(CNc2ncsc2Cl)nn1", "anion": "O=S(=O)([N-]c1ccccc1)c1ccc(CNc2ncsc2Cl)nn1", "electron_affinity_kj_per_mol": 331.9}
{"radical": "O=S(=O)(Nc1ccccc1)c1ccc(C[N]c2ncsc2Cl)nn1", "anion": "O=S(=O)(Nc1ccccc1)c1ccc(C[N-]c2ncsc2Cl)nn1", "electron_affinity_kj_per_mol": 241.4}